Calculated tautomeric equilibria (isolated molecules, 298.15 K, from a machine-learned potential, ±0.4 kcal/mol)

| tautomer A | tautomer B | ΔH (A to B) (kcal/mol) | ΔG (A to B) (kcal/mol) |
| --- | --- | --- | --- |
| CC=C1NC(CC)=CO1 | CCc1coc(CC)n1 | -25.4 | -25.2 |
| CCc1coc(=N)[nH]1 | CCc1coc(N)n1 | -9.5 | -9.0 |
| CCc1coc(=O)[nH]1 | CCc1coc(O)n1 | 9.6 | 9.7 |